# Enthalpies of homolysis, computed (gas phase, 298.15 K, some bonds left out, machine-learned potential, ±2 kJ/mol)

## C#CCCCOOC

bond	radicals formed	enthalpy of homolysis (kJ/mol)
C-C	[C]#C + [CH2]CCOOC	525
C-C	C#C[CH2] + [CH2]COOC	336
C-O	C#CCC[CH2] + CO[O]	291
O-O	C#CCCC[O] + C[O]	161
C-O	C#CCCCO[O] + [CH3]	279
C-H	[C]#CCCCOOC + [H]	557
C-H	C#C[CH]CCOOC + [H]	375
C-H	C#CC[CH]COOC + [H]	424

## CCC(CC=O)CCCl

bond	radicals formed	enthalpy of homolysis (kJ/mol)
C-C	[CH3] + [CH2]C(CC=O)CCCl	374
C-C	[CH2]C + O=CC[CH]CCCl	362
C-C	CC[CH]CCCl + [CH2]C=O	337
C-C	[CH2]C(CC)CCCl + [CH]=O	346
C-C	CC[CH]CC=O + [CH2]CCl	363
C-C	[CH2]C(CC)CC=O + [CH2]Cl	368
C-Cl	[CH2]CC(CC)CC=O + [Cl]	355
C-H	[CH2]CC(CC=O)CCCl + [H]	423
C-H	C[CH]C(CC=O)CCCl + [H]	412
C-H	CC[C](CC=O)CCCl + [H]	404
C-H	CCC([CH]C=O)CCCl + [H]	375
C-H	CCC(C[C]=O)CCCl + [H]	371
C-H	CCC([CH]CCl)CC=O + [H]	406
C-H	CCC(C[CH]Cl)CC=O + [H]	407

## CCOCc1nc(CN)nc2nnsc12

bond	radicals formed	enthalpy of homolysis (kJ/mol)
C-C	[CH3] + [CH2]OCc1nc(CN)nc2nnsc12	376
C-O	[CH2]C + NCc1nc(C[O])c2snnc2n1	364
C-O	CC[O] + [CH2]c1nc(CN)nc2nnsc12	321
C-C	[CH2]OCC + NCc1n[c]c2snnc2n1	410
C-C	CCOCc1n[c]nc2nnsc12 + [CH2]N	404
C-N	[CH2]c1nc(COCC)c2snnc2n1 + [NH2]	320
C-H	[CH2]COCc1nc(CN)nc2nnsc12 + [H]	431
C-H	C[CH]OCc1nc(CN)nc2nnsc12 + [H]	403
C-H	CCO[CH]c1nc(CN)nc2nnsc12 + [H]	341
C-H	CCOCc1nc([CH]N)nc2nnsc12 + [H]	322
N-H	CCOCc1nc(C[NH])nc2nnsc12 + [H]	420

## [N-]=[N+]=NC(=O)Cc1ccc(F)cc1

bond	radicals formed	enthalpy of homolysis (kJ/mol)
C-N	[N]=[N+]=[N-] + O=[C]Cc1ccc(F)cc1	328
C-C	[N-]=[N+]=N[C]=O + [CH2]c1ccc(F)cc1	323
C-C	[CH2]C(=O)N=[N+]=[N-] + Fc1cc[c]cc1	410
C-F	[N-]=[N+]=NC(=O)Cc1cc[c]cc1 + [F]	530
C-H	[N-]=[N+]=NC(=O)[CH]c1ccc(F)cc1 + [H]	346
C-H	[N-]=[N+]=NC(=O)Cc1[c]cc(F)cc1 + [H]	475
C-H	[N-]=[N+]=NC(=O)Cc1c[c]c(F)cc1 + [H]	483

## CC(=O)OCC=Cc1cccc(C=O)c1

bond	radicals formed	enthalpy of homolysis (kJ/mol)
C-C	[CH3] + O=[C]OCC=Cc1cccc(C=O)c1	395
C-O	C[C]=O + [O]CC=Cc1cccc(C=O)c1	417
C-O	CC([O])=O + [CH2]C=Cc1cccc(C=O)c1	290
C-C	[CH2]OC(C)=O + [CH]=Cc1cccc(C=O)c1	419
C-C	[CH]=CCOC(C)=O + O=Cc1c[c]ccc1	491
C-C	CC(=O)OCC=Cc1c[c]ccc1 + [CH]=O	414
C-H	[CH2]C(=O)OCC=Cc1cccc(C=O)c1 + [H]	414
C-H	CC(=O)O[CH]C=Cc1cccc(C=O)c1 + [H]	331
C-H	CC(=O)OC[C]=Cc1cccc(C=O)c1 + [H]	459
C-H	CC(=O)OCC=[C]c1cccc(C=O)c1 + [H]	438
C-H	CC(=O)OCC=Cc1[c]ccc(C=O)c1 + [H]	471
C-H	CC(=O)OCC=Cc1c[c]cc(C=O)c1 + [H]	473
C-H	CC(=O)OCC=Cc1cc[c]c(C=O)c1 + [H]	476
C-H	CC(=O)OCC=Cc1cccc([C]=O)c1 + [H]	381
C-H	CC(=O)OCC=Cc1[c]c(C=O)ccc1 + [H]	474

## COc1ccc(C=COP(=O)(O)O)cc1

bond	radicals formed	enthalpy of homolysis (kJ/mol)
C-O	[CH3] + [O]c1ccc(C=COP(=O)(O)O)cc1	259
C-O	C[O] + O=P(O)(O)OC=Cc1cc[c]cc1	428
C-C	COc1cc[c]cc1 + [CH]=COP(=O)(O)O	504
C-O	[CH]=Cc1ccc(OC)cc1 + [O]P(=O)(O)O	436
O-P	COc1ccc(C=C[O])cc1 + O=[P](O)O	331
O-P	COc1ccc(C=CO[P](=O)O)cc1 + [OH]	514
C-H	[CH2]Oc1ccc(C=COP(=O)(O)O)cc1 + [H]	409
C-H	COc1[c]cc(C=COP(=O)(O)O)cc1 + [H]	471
C-H	COc1c[c]c(C=COP(=O)(O)O)cc1 + [H]	471
C-H	COc1ccc([C]=COP(=O)(O)O)cc1 + [H]	444
C-H	COc1ccc(C=[C]OP(=O)(O)O)cc1 + [H]	470
O-H	COc1ccc(C=COP([O])(=O)O)cc1 + [H]	407